## Deprotonation enthalpies (calculated, gas phase, 298.15 K, from a machine-learned potential, ±3 kJ/mol)

### CC(C)c1ccc2ccc(S)cc2n1

ion formed	atom	deprotonation enthalpy (kJ/mol)
CC(C)c1ccc2ccc([S-])cc2n1	S	1398.1

### CCc1ccc2ccc(C(=O)O)cc2n1

ion formed	atom	deprotonation enthalpy (kJ/mol)
CCc1ccc2ccc(C(=O)[O-])cc2n1	O	1414.3

### CCc1ccc2ccc(C(=O)O)nc2c1

ion formed	atom	deprotonation enthalpy (kJ/mol)
CCc1ccc2ccc(C(=O)[O-])nc2c1	O	1437.8

### CCc1ccc2ccc(C(C)=O)nc2c1

ion formed	atom	deprotonation enthalpy (kJ/mol)
[CH2-]C(=O)c1ccc2ccc(CC)cc2n1	C	1511.4